## Reaction energies, computed (isolated molecules, 298.15 K, from a machine-learned potential, ±2 kJ/mol)

reaction: type, ΔH (kJ/mol)
C=CCC=[N+]=[N-] + O -> CC(O)CC=[N+]=[N-]: addition of water to the C=C bond, -57.8
C=CCC=[N+]=[N-] + Cl -> [N-]=[N+]=CCCCCl: addition of hydrogen chloride to the C=C bond, -65.0
C=CCC=[N+]=[N-] + C -> C=CC + CC=[N+]=[N-]: exchange of groups with methane, 9.6
C=CCC=[N+]=[N-] + Br -> [N-]=[N+]=CCCCBr: addition of hydrogen bromide to the C=C bond, -74.1
C=CCC=[N+]=[N-] + Cl -> CC(Cl)CC=[N+]=[N-]: addition of hydrogen chloride to the C=C bond, -77.0
C=CCC=[N+]=[N-] + C=CC=C -> [N-]=[N+]=CCC1CC=CCC1: Diels-Alder reaction with 1,3-butadiene, -169.3
C=CCC=[N+]=[N-] + C -> C=CCC + C=[N+]=[N-]: exchange of groups with methane, 10.5
C=CCC=[N+]=[N-] + Br -> CC(Br)CC=[N+]=[N-]: addition of hydrogen bromide to the C=C bond, -84.8
CC(=O)N1CCCNC1 + ClCl -> CC(=O)N1CNCCC1Cl + Cl: chlorination of a saturated carbon, -138.3
CC(=O)N1CCCNC1 + C -> CC + O=CN1CCCNC1: exchange of groups with methane, 26.8
CC(=O)N1CCCNC1 + ClCl -> CC(=O)N1CCCNC1Cl + Cl: chlorination of a saturated carbon, -151.0
C#CCC(=C)C=C + C=CC=C -> C#CCC(=C)C1CC=CCC1: Diels-Alder reaction with 1,3-butadiene, -148.5
C#CCC(=C)C=C + [H][H] -> C#CCC(=C)CC: hydrogenation of the C=C bond, -112.7
C#CCC(=C)C=C + O -> C#CCC(=C)CCO: addition of water to the C=C bond, -23.8
C#CCC(=C)C=C + ClCl -> C#CC(Cl)C(=C)C=C + Cl: chlorination of a saturated carbon, -102.5
C#CCC(=C)C=C + Cl -> C#CCC(=C)CCCl: addition of hydrogen chloride to the C=C bond, -48.2
C#CCC(=C)C=C + Cl -> C#CCC(C=C)CCl: addition of hydrogen chloride to the C=C bond, -44.2
C#CCC(=C)C=C + C -> C#CCC(=C)C + C=C: exchange of groups with methane, 32.4
C#CCC(=C)C=C + [H][H] -> C=CCC(=C)C=C: hydrogenation of the C#C bond to C=C, -167.5
CCOc1ncns1 + O[N+](=O)[O-] -> CCOc1nc([N+](=O)[O-])ns1 + O: nitration of the aromatic ring with nitric acid, -93.4
CCOc1ncns1 + ClCl -> CC(Cl)Oc1ncns1 + Cl: chlorination of a saturated carbon, -125.7
CCOc1ncns1 + C -> CC + COc1ncns1: exchange of groups with methane, 25.4
CCOc1ncns1 + ClCl -> CCOc1nc(Cl)ns1 + Cl: chlorination of the aromatic ring, -116.5
CCOc1ncns1 + ClCl -> ClCCOc1ncns1 + Cl: chlorination of a saturated carbon, -109.5
N#CCOCS + ClCl -> N#CCOC(S)Cl + Cl: chlorination of a saturated carbon, -114.4
N#CCOCS + O -> NC(=O)COCS: addition of water to the C≡N bond, -88.6
N#CCOCS + C -> C#N + CCOCS: exchange of groups with methane, 19.8
N#CCOCS + C -> CC#N + COCS: exchange of groups with methane, -0.9
N#CCOCS + ClCl -> N#CC(Cl)OCS + Cl: chlorination of a saturated carbon, -110.1
CS(=O)(=O)CNCCN + C -> CCNCS(C)(=O)=O + CN: exchange of groups with methane, 25.4
CS(=O)(=O)CNCCN + ClCl -> NCCNCS(=O)(=O)CCl + Cl: chlorination of a saturated carbon, -91.8
CS(=O)(=O)CNCCN + C -> CCN + CNCS(C)(=O)=O: exchange of groups with methane, 26.2
CS(=O)(=O)CNCCN + ClCl -> CS(=O)(=O)CNCC(N)Cl + Cl: chlorination of a saturated carbon, -146.6
O=C(O)c1nccnn1 + CN -> CNC(=O)c1nccnn1 + O: condensation of the acid with methylamine, -45.0
O=C(O)c1nccnn1 + C -> Cc1nccnn1 + O=CO: exchange of groups with methane, 2.9
O=C(O)c1nccnn1 + CO -> COC(=O)c1nccnn1 + O: esterification with methanol, -13.0
O=C(O)c1nccnn1 + ClCl -> O=C(O)c1nncc(Cl)n1 + Cl: chlorination of the aromatic ring, -122.8
O=C(O)c1nccnn1 + O[N+](=O)[O-] -> O=C(O)c1ncc([N+](=O)[O-])nn1 + O: nitration of the aromatic ring with nitric acid, -86.5
O=C(O)c1nccnn1 + ClCl -> O=C(O)c1ncc(Cl)nn1 + Cl: chlorination of the aromatic ring, -115.5
O=C(O)c1nccnn1 + O[N+](=O)[O-] -> O=C(O)c1nncc([N+](=O)[O-])n1 + O: nitration of the aromatic ring with nitric acid, -90.4
O=C(O)c1nccnn1 -> c1cnncn1 + O=C=O: loss of carbon dioxide, -39.7
[N-]=[N+]=NCCBr + ClCl -> [N-]=[N+]=NC(Cl)CBr + Cl: chlorination of a saturated carbon, -124.3
[N-]=[N+]=NCCBr + Cl -> [N-]=[N+]=NCCCl + Br: exchange of bromine for chlorine, 8.5
[N-]=[N+]=NCCBr -> C=CN=[N+]=[N-] + Br: loss of hydrogen bromide, 55.4
[N-]=[N+]=NCCBr + N -> [N-]=[N+]=NCCN + Br: exchange of bromine for amino, 15.6
[N-]=[N+]=NCCBr + [H][H] -> NCCBr + N#N: reduction of the azide with hydrogen, -326.0
[N-]=[N+]=NCCBr + C -> CBr + CCN=[N+]=[N-]: exchange of groups with methane, 11.6
[N-]=[N+]=NCCBr + C#C -> BrCCn1ccnn1: addition of acetylene to the azide, -277.0
[N-]=[N+]=NCCBr + C -> CCBr + CN=[N+]=[N-]: exchange of groups with methane, 13.7
CC(C)(CC#N)C(N)=O + ClCl -> CC(C)(C(N)=O)C(Cl)C#N + Cl: chlorination of a saturated carbon, -101.5
CC(C)(CC#N)C(N)=O + O -> CC(C)(CC(N)=O)C(N)=O: addition of water to the C≡N bond, -79.3
CC(C)(CC#N)C(N)=O + C -> CC(C)CC#N + CC(N)=O: exchange of groups with methane, 14.5
CC(C)(CC#N)C(N)=O + C -> CC + CC(CC#N)C(N)=O: exchange of groups with methane, 19.3
CC(C)(CC#N)C(N)=O + ClCl -> CC(CCl)(CC#N)C(N)=O + Cl: chlorination of a saturated carbon, -115.1
CC(C)(CC#N)C(N)=O + O -> CC(C)(CC#N)C(=O)O + N: hydrolysis of the C(=O)-N bond, 2.9
C=C(C)C=NC + C=CC=C -> CN=CC1(C)CC=CCC1: Diels-Alder reaction with 1,3-butadiene, -144.1
C=C(C)C=NC + ClCl -> C=C(C)C=NCCl + Cl: chlorination of a saturated carbon, -117.0
C=C(C)C=NC + Br -> CN=CC(C)CBr: addition of hydrogen bromide to the C=C bond, -48.8
C=C(C)C=NC + [H][H] -> C=C(C)CNC: hydrogenation of the C=N bond, -66.4
C=C(C)C=NC + Br -> CN=CC(C)(C)Br: addition of hydrogen bromide to the C=C bond, -63.0
C=C(C)C=NC + O -> CN=CC(C)CO: addition of water to the C=C bond, -24.6
C=C(C)C=NC + C -> C=C(C)C + C=NC: exchange of groups with methane, 45.7
C=C(C)C=NC + BrBr -> CN=CC(C)(Br)CBr: addition of bromine to the C=C bond, -104.1
CP(C)C(C=O)CCF + [H][H] -> CP(C)C(CO)CCF: hydrogenation of the C=O bond, -64.8
CP(C)C(C=O)CCF + C -> CC(C=O)P(C)C + CCF: exchange of groups with methane, 12.4
CP(C)C(C=O)CCF + CN -> CN=CC(CCF)P(C)C + O: imine formation with methylamine, -19.6
CP(C)C(C=O)CCF + NO -> CP(C)C(C=NO)CCF + O: oxime formation, -49.1
CP(C)C(C=O)CCF + OO -> CP(C)C(CCF)C(=O)O + O: oxidation of the C(=O)-H group with hydrogen peroxide, -371.6
CP(C)C(C=O)CCF + C -> CCCF + CP(C)CC=O: exchange of groups with methane, 15.7
CP(C)C(C=O)CCF + CO -> COC(O)C(CCF)P(C)C: addition of methanol to the carbonyl group, -36.9
CP(C)C(C=O)CCF + ClCl -> CP(C)C(C=O)CC(F)Cl + Cl: chlorination of a saturated carbon, -130.6
CCCCN + C -> CC + CCCN: exchange of groups with methane, 10.7
CCCCN + ClCl -> CCC(Cl)CN + Cl: chlorination of a saturated carbon, -138.4
CCCCN + ClCl -> CCCC(N)Cl + Cl: chlorination of a saturated carbon, -154.0
CCCCN + C -> CCC + CCN: exchange of groups with methane, 10.6